**Isomers, calculated (gas phase, 298.15 K)**

**C14H18O (±0.2 kcal/mol)**

| isomer | ΔH relative to the lowest isomer listed (kcal/mol) |
| --- | --- |
| CC(=O)[C@H]1CC[C@@H](Cc2ccccc2)C1 | 0.0 |
| CC(=O)[C@H]1CC[C@H](Cc2ccccc2)C1 | 0.0 |

**C13H13N5O4S (±0.3 kcal/mol)**

| isomer | ΔH relative to the lowest isomer listed (kcal/mol) |
| --- | --- |
| C#CS[C@H](C#N)C(=O)c1cc(OC)c([C@@H](N(C)C)[N+](=O)[O-])nn1 | 0.0 |
| C#CS[C@H](C#N)C(=O)c1cc(OC)c([C@H](N(C)C)[N+](=O)[O-])nn1 | 2.0 |

**C11H13NO (±0.2 kcal/mol)**

| isomer | ΔH relative to the lowest isomer listed (kcal/mol) |
| --- | --- |
| C[C@H]1C(=O)N[C@@H]1Cc1ccccc1 | 0.0 |
| C[C@H]1C(=O)N[C@H]1Cc1ccccc1 | 0.9 |

**C12H15NO2 (±0.7 kcal/mol)**

| isomer | ΔH relative to the lowest isomer listed (kcal/mol) |
| --- | --- |
| O=C(O)N1CCC(c2ccccc2)CC1 | 0.0 |
| O=C(O)[C@H]1CCC[C@@H](c2ccccc2)N1 | 7.8 |
| O=C(NCc1ccccc1)OCC1CC1 | 30.8 |
| N#CCCOCOCCc1ccccc1 | 43.0 |
| CC#CCOCOCc1ccc(N)cc1 | 77.6 |

**C6H14S2 (±0.4 kcal/mol)**

| isomer | ΔH relative to the lowest isomer listed (kcal/mol) |
| --- | --- |
| CSCC(C)(C)SC | 0.0 |
| CSCC[C@H](C)SC | 1.5 |
| CSCC(C)CSC | 1.5 |
| CSCCCCCS | 2.0 |

**C12H19F3OS (±0.3 kcal/mol)**

| isomer | ΔH relative to the lowest isomer listed (kcal/mol) |
| --- | --- |
| OCC[C@H]1CC[C@H]2SCCC[C@@H]2[C@H]1C(F)(F)F | 0.0 |
| OCC[C@H]1CC[C@H]2SCCC[C@@H]2[C@@H]1C(F)(F)F | 1.1 |
| OCC[C@H]1CC[C@@H]2SCCC[C@H]2[C@H]1C(F)(F)F | 1.4 |
| OCC[C@H]1CC[C@@H]2SCCC[C@H]2[C@@H]1C(F)(F)F | 2.8 |

**C5H10BBrO2 (±0.4 kcal/mol)**

| isomer | ΔH relative to the lowest isomer listed (kcal/mol) |
| --- | --- |
| OB(O)[C@H]1CC[C@@H](Br)C1 | 0.0 |
| C=C(C)C[C@H](Br)B(O)O | 12.0 |
| C=CCC[C@H](Br)B(O)O | 14.5 |

**C2H5BClFO2 (±0.3 kcal/mol)**

| isomer | ΔH relative to the lowest isomer listed (kcal/mol) |
| --- | --- |
| OB(O)C[C@H](F)Cl | 0.0 |
| OB(O)[C@H](Cl)CF | 3.4 |